**Heats of reaction (computed, isolated molecules, 298.15 K, from a machine-learned potential, ±0.6 kcal/mol)**

reaction                                        type                                          heat of reaction (kcal/mol)  ΔG (kcal/mol)
C=CC1C=CNC=C1 + C ⇌ C=C + CC1C=CNC=C1           exchange of groups with methane               4.8                          4.1
C=CC1C=CNC=C1 + C=CC=C ⇌ C1=CCC(C2C=CNC=C2)CC1  Diels-Alder reaction with 1,3-butadiene       -40.2                        -25.1
C=CC1C=CNC=C1 + O ⇌ C=CC1C=CNCC1O               addition of water to the C=C bond             -6.7                         5.5
C=CC1C=CNC=C1 + BrBr ⇌ BrCC(Br)C1C=CNC=C1       addition of bromine to the C=C bond           -30.8                        -19.0
C=CC1C=CNC=C1 + ClCl ⇌ C=CC1(Cl)C=CNC=C1 + Cl   chlorination of a saturated carbon            -35.3                        -34.6
C=CC1C=CNC=C1 + Br ⇌ C=CC1C=CNC(Br)C1           addition of hydrogen bromide to the C=C bond  -16.3                        -5.1
C=CC1C=CNC=C1 + [H][H] ⇌ C=CC1C=CNCC1           hydrogenation of the C=C bond                 -23.1                        -13.7
C=CC1C=CNC=C1 + BrBr ⇌ C=CC1C=CNC(Br)C1Br       addition of bromine to the C=C bond           -27.1                        -15.4